Proton affinities of COc1ccc(C=CN=[N+]=[N-])cc1 (calculated, isolated molecules, 298.15 K, from a machine-learned potential, ±0.6 kcal/mol)

ion formed,atom,proton affinity (kcal/mol)
C[OH+]c1ccc(C=CN=[N+]=[N-])cc1,O,187.7